# Conformers of C(=N/c1ccncc1)/OCCc1cncc2ncnnc12 (calculated, gas phase, atoms numbered as in the SMILES, hydrogens last, ±0.004 eV)

| conformer | shape | energy above the lowest (eV) |
| --- | --- | --- |
| 1 | C1-N2-C3-C4 -97°; N2-C1-O9-C10 -173°; C1-O9-C10-C11 177°; O9-C10-C11-C12 -55°; C10-C11-C12-C13 -82° | 0.000 |
| 2 | C1-N2-C3-C4 -112°; N2-C1-O9-C10 161°; C1-O9-C10-C11 -97°; O9-C10-C11-C12 57°; C10-C11-C12-C13 -102° | 0.010 |
| 3 | C1-N2-C3-C4 -82°; N2-C1-O9-C10 173°; C1-O9-C10-C11 -142°; O9-C10-C11-C12 60°; C10-C11-C12-C13 -100° | 0.040 |
| 4 | C1-N2-C3-C4 101°; N2-C1-O9-C10 -163°; C1-O9-C10-C11 76°; O9-C10-C11-C12 47°; C10-C11-C12-C13 -110° | 0.045 |